Conformers (computed, gas phase, atoms numbered as in the SMILES, hydrogens last, machine-learned potential, ±0.4 kJ/mol)

NCN1CC[C@H](CO)C1

conformer: shape | relative energy (kJ/mol)
1: H10-N1-C2-N3 53°; N1-C2-N3-C4 67°; C5-C6-C7-O8 -53°; C6-C7-O8-H21 -28°; hydrogen bond O8-H···N3 1.99 Å | 0.00
2: H10-N1-C2-N3 71°; N1-C2-N3-C4 66°; C5-C6-C7-O8 -54°; C6-C7-O8-H21 -27°; hydrogen bond O8-H···N3 1.99 Å | 3.30
3: H10-N1-C2-N3 -68°; N1-C2-N3-C4 69°; C5-C6-C7-O8 177°; C6-C7-O8-H21 175° | 9.05
4: H10-N1-C2-N3 68°; N1-C2-N3-C4 174°; C5-C6-C7-O8 176°; C6-C7-O8-H21 74° | 11.28
5: H10-N1-C2-N3 51°; N1-C2-N3-C4 69°; C5-C6-C7-O8 64°; C6-C7-O8-H21 -64° | 11.79

NCN1CC[C@H](Cc2ccccc2)C1

1: H15-N1-C2-N3 -52°; N1-C2-N3-C4 -69°; C5-C6-C7-C8 64°; C6-C7-C8-C9 71° | 0.00
2: H15-N1-C2-N3 51°; N1-C2-N3-C4 -174°; C5-C6-C7-C8 66°; C6-C7-C8-C9 -107° | 0.11
3: H15-N1-C2-N3 -60°; N1-C2-N3-C4 -62°; C5-C6-C7-C8 179°; C6-C7-C8-C9 -72° | 0.73
4: H15-N1-C2-N3 61°; N1-C2-N3-C4 63°; C5-C6-C7-C8 -179°; C6-C7-C8-C9 103° | 1.68
5: H15-N1-C2-N3 174°; N1-C2-N3-C4 -66°; C5-C6-C7-C8 -178°; C6-C7-C8-C9 -76° | 1.95

NCN1CC[C@H](O)C1

1: H9-N1-C2-N3 140°; N1-C2-N3-C4 62°; C5-C6-O7-H18 -84°; hydrogen bond O7-H···N1 1.98 Å | 0.00
2: H9-N1-C2-N3 -52°; N1-C2-N3-C4 173°; C5-C6-O7-H18 -65° | 0.90
3: H9-N1-C2-N3 61°; N1-C2-N3-C4 -63°; C5-C6-O7-H18 -66° | 2.68
4: H9-N1-C2-N3 70°; N1-C2-N3-C4 66°; C5-C6-O7-H18 -65° | 3.40
5: H9-N1-C2-N3 96°; N1-C2-N3-C4 -61°; C5-C6-O7-H18 -67° | 6.02

NCN1CC[C@H](S)C1

1: H9-N1-C2-N3 67°; N1-C2-N3-C4 174°; C5-C6-S7-H18 -63° | 0.00
2: H9-N1-C2-N3 68°; N1-C2-N3-C4 -69°; C5-C6-S7-H18 -61° | 1.04
3: H9-N1-C2-N3 67°; N1-C2-N3-C4 -69°; C5-C6-S7-H18 176° | 1.24
4: H9-N1-C2-N3 -68°; N1-C2-N3-C4 -174°; C5-C6-S7-H18 178° | 1.60
5: H9-N1-C2-N3 68°; N1-C2-N3-C4 -70°; C5-C6-S7-H18 72° | 1.68

NCN1CC[C@H]([N+](=O)[O-])C1

1: H11-N1-C2-N3 67°; N1-C2-N3-C4 -69°; C5-C6-N7-O8 -46° | 0.00
2: H11-N1-C2-N3 50°; N1-C2-N3-C4 -173°; C5-C6-N7-O8 138° | 0.39
3: H11-N1-C2-N3 71°; N1-C2-N3-C4 -176°; C5-C6-N7-O8 -45° | 0.95
4: H11-N1-C2-N3 -59°; N1-C2-N3-C4 61°; C5-C6-N7-O8 134° | 1.24
5: H11-N1-C2-N3 -71°; N1-C2-N3-C4 -66°; C5-C6-N7-O8 136° | 1.75

NN1CC[C@H](C=O)C1

1: H9-N1-N2-C3 81°; C4-C5-C6-O7 -117° | 0.00
2: H9-N1-N2-C3 -91°; C4-C5-C6-O7 3° | 2.26
3: H9-N1-N2-C3 173°; C4-C5-C6-O7 -167° | 3.69
4: H9-N1-N2-C3 70°; C4-C5-C6-O7 116° | 8.24